Heats of reaction (calculated, gas phase, 298.15 K, ±0.8 kcal/mol):

reaction: heat of reaction (kcal/mol) | ΔG (kcal/mol)
- CC(=O)OCOC=COC(F)(F)F + hydrogen bromide (Br) ⇌ CC(=O)OCOCC(Br)OC(F)(F)F: -14.4 | -3.5
- CC(=O)OCOC=COC(F)(F)F + water (O) ⇌ CC(=O)OCOCC(O)OC(F)(F)F: -17.3 | -4.7
- CC(=O)OCOC=COC(F)(F)F + bromine (BrBr) ⇌ CC(=O)OCOC(Br)C(Br)OC(F)(F)F: -27.1 | -14.8
- CC(=O)OCOC=COC(F)(F)F + hydrogen chloride (Cl) ⇌ CC(=O)OCOC(Cl)COC(F)(F)F: -16.7 | -5.9
- CC(=O)OCOC=COC(F)(F)F + methane (C) ⇌ ethane (CC) + O=COCOC=COC(F)(F)F: 11.4 | 11.0
- CC(=O)OCOC=COC(F)(F)F + 1,3-butadiene (C=CC=C) ⇌ CC(=O)OCOC1CC=CCC1OC(F)(F)F: -45.0 | -30.1
- CC(=O)OCOC=COC(F)(F)F + water (O) ⇌ CC(=O)OCOC(O)COC(F)(F)F: -20.3 | -8.0
- CC(=O)OCOC=COC(F)(F)F + chlorine (ClCl) ⇌ O=C(CCl)OCOC=COC(F)(F)F + hydrogen chloride (Cl): -21.4 | -20.2
- CC(=O)OCC=Cc1cccc(C#N)c1 + hydrogen chloride (Cl) ⇌ CC(=O)OCCC(Cl)c1cccc(C#N)c1: -13.0 | -1.7
- CC(=O)OCC=Cc1cccc(C#N)c1 + nitric acid (O[N+](=O)[O-]) ⇌ CC(=O)OCC=Cc1ccc([N+](=O)[O-])c(C#N)c1 + water (O): -23.6 | -21.9
- CC(=O)OCC=Cc1cccc(C#N)c1 + chlorine (ClCl) ⇌ CC(=O)OCC=Cc1cc(C#N)ccc1Cl + hydrogen chloride (Cl): -27.9 | -27.2
- CC(=O)OCC=Cc1cccc(C#N)c1 + bromine (BrBr) ⇌ CC(=O)OCC(Br)C(Br)c1cccc(C#N)c1: -25.2 | -12.8
- CC(=O)OCC=Cc1cccc(C#N)c1 + water (O) ⇌ CC(=O)OCCC(O)c1cccc(C#N)c1: -11.9 | 0.7
- CC(=O)OCC=Cc1cccc(C#N)c1 + 1,3-butadiene (C=CC=C) ⇌ CC(=O)OCC1CC=CCC1c1cccc(C#N)c1: -39.3 | -23.7
- CC(=O)OCC=Cc1cccc(C#N)c1 + methane (C) ⇌ C=CCOC(C)=O + Cc1cccc(C#N)c1: 6.8 | 3.5
- CC(=O)OCC=Cc1cccc(C#N)c1 + water (O) ⇌ acetic acid (CC(=O)O) + N#Cc1cccc(C=CCO)c1: 3.9 | 2.0